Conformers (calculated, gas phase, atoms numbered as in the SMILES, hydrogens last, ±0.1 kcal/mol):

NC(=O)[C@H]1CCCC[C@@H]1OCc1ncnc2ccccc12

conformer: shape | ΔE (kcal/mol)
1: H22-N1-C2-O3 166°; N1-C2-C4-C5 -59°; C8-C9-O10-C11 83°; C9-O10-C11-C12 71°; O10-C11-C12-N13 -121°; C2 on C4 equatorial; O10 on C9 equatorial | 0.00
2: H22-N1-C2-O3 -17°; N1-C2-C4-C5 152°; C8-C9-O10-C11 84°; C9-O10-C11-C12 76°; O10-C11-C12-N13 0°; C2 on C4 equatorial; O10 on C9 equatorial | 1.13
3: H22-N1-C2-O3 -10°; N1-C2-C4-C5 92°; C8-C9-O10-C11 164°; C9-O10-C11-C12 98°; O10-C11-C12-N13 18°; C2 on C4 equatorial; O10 on C9 equatorial | 1.91
4: H22-N1-C2-O3 -168°; N1-C2-C4-C5 55°; C8-C9-O10-C11 71°; C9-O10-C11-C12 61°; O10-C11-C12-N13 -125°; C2 on C4 axial; O10 on C9 axial | 2.19
5: H22-N1-C2-O3 -6°; N1-C2-C4-C5 53°; C8-C9-O10-C11 151°; C9-O10-C11-C12 -69°; O10-C11-C12-N13 129°; C2 on C4 axial; O10 on C9 axial | 2.43

NC(=O)[C@H]1CCCC[C@H]1S(N)(=O)=O

1: H14-N1-C2-O3 -3°; N1-C2-C4-C5 137°; C8-C9-S10-N11 51°; C9-S10-N11-H26 109°; C2 on C4 axial; S10 on C9 equatorial | 0.00
2: H14-N1-C2-O3 -162°; N1-C2-C4-C5 140°; C8-C9-S10-N11 -72°; C9-S10-N11-H26 121°; C2 on C4 axial; S10 on C9 equatorial | 0.02
3: H14-N1-C2-O3 168°; N1-C2-C4-C5 -138°; C8-C9-S10-N11 -67°; C9-S10-N11-H26 -111°; C2 on C4 axial; S10 on C9 equatorial; hydrogen bond N1-H···O12 1.90 Å | 1.43
4: H14-N1-C2-O3 -5°; N1-C2-C4-C5 141°; C8-C9-S10-N11 -168°; C9-S10-N11-H26 -93°; C2 on C4 equatorial; S10 on C9 axial; hydrogen bond N11-H···O3 2.16 Å | 2.17
5: H14-N1-C2-O3 -166°; N1-C2-C4-C5 145°; C8-C9-S10-N11 85°; C9-S10-N11-H26 84°; C2 on C4 equatorial; S10 on C9 axial; hydrogen bond N11-H···O3 2.10 Å | 2.36